Geometry, computed (isolated molecules, Å, at the energy minimum)

36
C11H16N2O6S
C 0.914 2.027 1.311
O -1.304 0.440 -1.101
H 0.959 3.751 -0.000
H -0.473 3.601 1.030
H -5.237 1.349 -1.023
C 2.193 -2.020 -0.041
H 1.986 -0.467 -1.467
N 1.054 1.192 0.240
O 0.156 -1.553 2.216
H -1.915 -0.324 1.896
C 2.529 -0.827 0.887
C 1.146 -0.227 0.451
H 3.117 -3.827 -0.906
H 1.539 -2.683 0.529
H -3.716 1.270 -1.967
H 2.653 -1.029 1.945
C 0.579 -2.029 -1.730
H -4.419 -0.225 -1.259
O 1.641 -2.966 -2.053
H 3.321 -0.186 0.508
C 1.323 -1.072 -0.840
O -3.144 2.551 0.469
H -0.230 -2.549 -1.211
N -1.266 -0.184 1.130
H 0.772 1.509 -0.672
S -3.404 1.148 0.351
O 1.003 1.598 2.448
C -4.280 0.846 -1.143
C 2.790 -2.824 -1.164
H 0.210 -1.612 -2.664
O -4.012 0.424 1.430
C 0.029 -0.735 1.348
C 0.609 3.464 0.989
H 3.590 -2.295 -1.687
C -1.779 0.364 0.007
H 1.064 4.097 1.743

Structure: CC(=O)N[C@]1(C(=O)NC(=O)S(C)(=O)=O)C[C@@H]2COC[C@H]21